Acidities (computed, gas phase, 298.15 K, from a machine-learned potential, ±0.5 kcal/mol)

N#CCSCCc1ccccc1:

| ion formed | atom | deprotonation enthalpy (kcal/mol) |
| --- | --- | --- |
| N#C[CH-]SCCc1ccccc1 | C | 355.4 |

N#CCSCN:

| ion formed | atom | deprotonation enthalpy (kcal/mol) |
| --- | --- | --- |
| N#C[CH-]SCN | C | 353.1 |

N#CCSCO:

| ion formed | atom | deprotonation enthalpy (kcal/mol) |
| --- | --- | --- |
| N#C[CH-]SCO | C | 349.6 |

N#CCSCS:

| ion formed | atom | deprotonation enthalpy (kcal/mol) |
| --- | --- | --- |
| N#CCSC[S-] | S | 335.7 |
| N#C[CH-]SCS | C | 352.1 |

N#CCSCc1ccc(C(F)(F)F)cc1:

| ion formed | atom | deprotonation enthalpy (kcal/mol) |
| --- | --- | --- |
| N#C[CH-]SCc1ccc(C(F)(F)F)cc1 | C | 348.1 |

N#CCSCc1ccc(Cl)cc1:

| ion formed | atom | deprotonation enthalpy (kcal/mol) |
| --- | --- | --- |
| N#C[CH-]SCc1ccc(Cl)cc1 | C | 350.6 |

N#CCSCc1ccccc1:

| ion formed | atom | deprotonation enthalpy (kcal/mol) |
| --- | --- | --- |
| N#C[CH-]SCc1ccccc1 | C | 354.0 |

N#Cc1ccc(CSCC=O)cc1:

| ion formed | atom | deprotonation enthalpy (kcal/mol) |
| --- | --- | --- |
| N#Cc1ccc(CS[CH-]C=O)cc1 | C | 341.7 |

NC(=O)CSCC(F)(F)F:

| ion formed | atom | deprotonation enthalpy (kcal/mol) |
| --- | --- | --- |
| [NH-]C(=O)CSCC(F)(F)F | N | 347.7 |
| NC(=O)[CH-]SCC(F)(F)F | C | 354.0 |